**Dissociation curves (computed, gas phase, molecules kept rigid in the shapes that they have in contact, zero with the same shapes far apart, ±0.1 kcal/mol)**

ethane, CC and hydrogen peroxide, OO, C···H:

distance (Å): interaction energy (kcal/mol)
2.07: -0.4
2.27: -1.7
2.47: -2.0
2.67: -1.9
2.87: -1.6
3.17: -1.1
3.47: -0.8
3.97: -0.4
4.47: -0.2
5.47: -0.1
6.47: 0.0
8.47: 0.0

benzene, c1ccccc1 and butane, CCCC, C···C:

3.30: -1.4
3.50: -2.9
3.70: -3.3
3.90: -3.1
4.10: -2.7
4.40: -2.0
4.70: -1.5
5.20: -0.9
5.70: -0.5
6.70: -0.2
7.70: -0.1
9.70: 0.0

C=CC/C=C/N and dimethyl sulfide, CSC, H···S:

2.23: -2.5
2.43: -4.4
2.63: -4.9
2.83: -4.6
3.03: -4.1
3.33: -3.2
3.63: -2.4
4.13: -1.5
4.63: -1.0
5.63: -0.4
6.63: -0.2
8.63: -0.1